**Bond dissociation enthalpies (calculated, isolated molecules, 298.15 K, ±0.5 kcal/mol)**

CC(C)N1CC(O)CC1=O

| bond | radicals formed | bond dissociation enthalpy (kcal/mol) |
| --- | --- | --- |
| C-C | [CH3] + C[CH]N1CC(O)CC1=O | 83.8 |
| C-H | CC(C)N1[CH]C(O)CC1=O + [H] | 92.1 |
| C-O | CC(C)N1C[CH]CC1=O + [OH] | 93.9 |
| C-N | C[CH]C + O=C1CC(O)C[N]1 | 94.7 |
| C-H | C[C](C)N1CC(O)CC1=O + [H] | 95.1 |
| C-H | CC(C)N1C[C](O)CC1=O + [H] | 95.2 |
| C-H | CC(C)N1CC(O)[CH]C1=O + [H] | 97.5 |
| C-H | [CH2]C(C)N1CC(O)CC1=O + [H] | 102.0 |
| O-H | CC(C)N1CC([O])CC1=O + [H] | 106.1 |

CC(C)N1CC(S)CC1=O

| bond | radicals formed | bond dissociation enthalpy (kcal/mol) |
| --- | --- | --- |
| C-S | CC(C)N1C[CH]CC1=O + [SH] | 72.4 |
| C-C | [CH3] + C[CH]N1CC(S)CC1=O | 83.2 |
| S-H | CC(C)N1CC([S])CC1=O + [H] | 87.7 |
| C-H | CC(C)N1[CH]C(S)CC1=O + [H] | 90.6 |
| C-H | CC(C)N1C[C](S)CC1=O + [H] | 92.8 |
| C-H | CC(C)N1CC(S)[CH]C1=O + [H] | 94.5 |
| C-N | C[CH]C + O=C1CC(S)C[N]1 | 94.9 |
| C-H | C[C](C)N1CC(S)CC1=O + [H] | 94.9 |
| C-H | [CH2]C(C)N1CC(S)CC1=O + [H] | 102.0 |

CC(C)N1CC([N+](=O)[O-])CC1=O

| bond | radicals formed | bond dissociation enthalpy (kcal/mol) |
| --- | --- | --- |
| C-N | CC(C)N1C[CH]CC1=O + O=[N+][O-] | 58.5 |
| C-C | [CH3] + C[CH]N1CC([N+](=O)[O-])CC1=O | 83.5 |
| C-H | CC(C)N1[CH]C([N+](=O)[O-])CC1=O + [H] | 89.7 |
| C-H | CC(C)N1C[C]([N+](=O)[O-])CC1=O + [H] | 93.4 |
| C-N | C[CH]C + O=C1CC([N+](=O)[O-])C[N]1 | 94.9 |
| C-H | C[C](C)N1CC([N+](=O)[O-])CC1=O + [H] | 95.1 |
| C-H | CC(C)N1CC([N+](=O)[O-])[CH]C1=O + [H] | 96.5 |
| C-H | [CH2]C(C)N1CC([N+](=O)[O-])CC1=O + [H] | 101.8 |

CC(C)N1CC(c2ccccc2)CC1=O

| bond | radicals formed | bond dissociation enthalpy (kcal/mol) |
| --- | --- | --- |
| C-C | [CH3] + C[CH]N1CC(c2ccccc2)CC1=O | 83.0 |
| C-H | CC(C)N1C[C](c2ccccc2)CC1=O + [H] | 84.7 |
| C-H | CC(C)N1[CH]C(c2ccccc2)CC1=O + [H] | 91.8 |
| C-N | C[CH]C + O=C1CC(c2ccccc2)C[N]1 | 94.2 |
| C-H | C[C](C)N1CC(c2ccccc2)CC1=O + [H] | 94.8 |
| C-H | CC(C)N1CC(c2ccccc2)[CH]C1=O + [H] | 95.2 |
| C-C | CC(C)N1C[CH]CC1=O + [c]1ccccc1 | 100.6 |
| C-H | [CH2]C(C)N1CC(c2ccccc2)CC1=O + [H] | 101.8 |
| C-H | CC(C)N1CC(c2[c]cccc2)CC1=O + [H] | 111.9 |
| C-H | CC(C)N1CC(c2c[c]ccc2)CC1=O + [H] | 112.6 |
| C-H | CC(C)N1CC(c2cc[c]cc2)CC1=O + [H] | 112.8 |